## Vibrations of O/N=C/c1cncc2c1CC2, C8H8N2O, computed (isolated molecules, harmonic)

Frequencies (harmonic, cm-1): 82, 109, 139, 187, 220, 297, 347, 369, 412, 480, 486, 551, 598, 646, 725, 765, 769, 869, 905, 907, 956, 972, 988, 1045, 1066, 1095, 1138, 1184, 1188, 1212, 1236, 1256, 1282, 1300, 1305, 1434, 1464, 1466, 1480, 1504, 1619, 1648, 1675, 3074, 3079, 3125, 3125, 3138, 3153, 3181, 3842
Zero-point energy: 93.1 kcal/mol
Entropy at 298.15 K (vibrations below 60 cm^-1 counted as 60): 396.6 J/(mol K)
Rotational constants (GHz): 2.013, 0.816, 0.585